**Conformers of CO/C(CNC(C)=O)=N/CC#N (computed, isolated molecules, atoms numbered as in the SMILES, hydrogens last, machine-learned potential, ±0.4 kJ/mol)**

| conformer | shape | ΔE (kJ/mol) |
| --- | --- | --- |
| 1 | C1-O2-C3-C4 179°; O2-C3-C4-N5 120°; C3-C4-N5-C6 115°; C4-N5-C6-C7 179°; C3-N9-C10-C11 95° | 0.00 |
| 2 | C1-O2-C3-C4 178°; O2-C3-C4-N5 -65°; C3-C4-N5-C6 -79°; C4-N5-C6-C7 175°; C3-N9-C10-C11 73° | 2.13 |
| 3 | C1-O2-C3-C4 179°; O2-C3-C4-N5 -65°; C3-C4-N5-C6 -81°; C4-N5-C6-C7 177°; C3-N9-C10-C11 73° | 2.32 |
| 4 | C1-O2-C3-C4 -177°; O2-C3-C4-N5 67°; C3-C4-N5-C6 83°; C4-N5-C6-C7 -175°; C3-N9-C10-C11 171° | 7.80 |
| 5 | C1-O2-C3-C4 180°; O2-C3-C4-N5 -1°; C3-C4-N5-C6 -178°; C4-N5-C6-C7 178°; C3-N9-C10-C11 175° | 15.60 |